Calculated reaction energies (isolated molecules, 298.15 K, machine-learned potential, ±0.6 kcal/mol):

reaction: type, heat of reaction (kcal/mol), Gibbs energy of reaction (kcal/mol)
C#CCCC(C)C#C + C → C#C + C#CCCC(C)C: exchange of groups with methane, 7.0, 7.4
C#CCCC(C)C1CC1 + C → C#CCCC + CCC1CC1: exchange of groups with methane, 5.1, 2.4
C#CCCC(C)C=C + C → C#C + C=CC(C)CCC: exchange of groups with methane, 7.9, 7.5
C#CCCC(C)C=O + ClCl → C#CC(Cl)CC(C)C=O + Cl: chlorination of a saturated carbon, -26.9, -26.3